Calculated geometry and vibrations (gas phase, Å, at the energy minimum)

CC(=O)Oc1ccc(S(C)(=O)=O)c(C)c1, C10H12O4S:

Vibrational wavenumbers, cm⁻¹: 25, 48, 62, 78, 86, 118, 132, 184, 197, 216, 230, 261, 298, 319, 361, 374, 389, 451, 498, 510, 533, 550, 579, 601, 610, 699, 721, 757, 784, 850, 877, 923, 967, 974, 977, 988, 1024, 1040, 1061, 1071, 1085, 1148, 1182, 1195, 1243, 1260, 1303, 1321, 1351, 1373, 1410, 1426, 1438, 1459, 1461, 1480, 1486, 1487, 1495, 1521, 1628, 1648, 1827, 3059, 3061, 3068, 3131, 3144, 3146, 3166, 3178, 3186, 3207, 3209, 3222
Zero-point energy: 547 kJ/mol
Entropy at 298.15 K (vibrations below 60 cm^-1 counted as 60): 522.9 J/(mol K)
Rotational constants (GHz): 1.440, 0.265, 0.246

27
C10H12O4S
C 2.542 -3.556 2.272
C 1.524 -2.552 1.830
O 0.382 -2.492 2.183
O 2.088 -1.681 0.939
C 1.280 -0.691 0.399
C 1.684 0.621 0.565
C 0.928 1.624 -0.024
C -0.207 1.306 -0.764
S -1.097 2.673 -1.451
C -2.465 2.874 -0.349
O -0.274 3.840 -1.318
O -1.614 2.303 -2.735
C -0.616 -0.026 -0.945
C -1.810 -0.437 -1.762
C 0.155 -1.017 -0.344
H 3.424 -3.046 2.651
H 2.111 -4.190 3.038
H 2.849 -4.157 1.418
H 2.571 0.844 1.139
H 1.214 2.661 0.074
H -3.060 1.966 -0.335
H -3.046 3.703 -0.747
H -2.084 3.112 0.640
H -1.656 -0.210 -2.813
H -2.714 0.088 -1.460
H -1.982 -1.505 -1.645
H -0.127 -2.054 -0.455

CC(=O)Oc1ccc(S(C)(=O)=O)cc1C=O, C10H10O5S:

Vibrational wavenumbers, cm⁻¹: 32, 48, 72, 87, 103, 116, 135, 147, 190, 213, 233, 241, 268, 305, 346, 362, 388, 433, 445, 474, 493, 535, 576, 583, 618, 669, 726, 744, 783, 788, 857, 903, 928, 936, 976, 979, 991, 1019, 1026, 1069, 1117, 1145, 1180, 1217, 1232, 1256, 1287, 1338, 1354, 1383, 1406, 1411, 1448, 1459, 1462, 1480, 1487, 1520, 1619, 1649, 1759, 1839, 2943, 3060, 3070, 3149, 3166, 3176, 3185, 3185, 3204, 3217
Zero-point energy: 498 kJ/mol
Entropy at 298.15 K (vibrations below 60 cm^-1 counted as 60): 527.9 J/(mol K)
Rotational constants (GHz): 1.251, 0.246, 0.228

26
C10H10O5S
C 2.155 1.477 3.756
C 1.694 0.677 2.585
O 2.326 -0.112 1.948
O 0.371 0.956 2.313
C -0.118 0.481 1.121
C -1.144 -0.450 1.174
C -1.712 -0.922 -0.002
C -1.237 -0.458 -1.223
S -1.934 -1.068 -2.726
C -0.971 -2.510 -3.065
O -1.661 -0.108 -3.753
O -3.274 -1.492 -2.448
C -0.226 0.490 -1.277
C 0.346 0.978 -0.104
C 1.375 2.033 -0.244
O 1.953 2.585 0.663
H 3.133 1.131 4.066
H 1.441 1.398 4.572
H 2.207 2.519 3.447
H -1.487 -0.792 2.139
H -2.525 -1.634 0.021
H 0.068 -2.222 -3.189
H -1.093 -3.219 -2.251
H -1.368 -2.921 -3.992
H 0.101 0.871 -2.237
H 1.579 2.309 -1.293